Reaction energies, computed (gas phase, 298.15 K, from a machine-learned potential, ±0.6 kcal/mol)

reaction	type	heat of reaction (kcal/mol)
CC(C)c1csc(S)n1 + O[N+](=O)[O-] → CC(C)c1nc(S)sc1[N+](=O)[O-] + O	nitration of the aromatic ring with nitric acid	-24.4
CC(C)c1csc(S)n1 + ClCl → CC(C)(Cl)c1csc(S)n1 + Cl	chlorination of a saturated carbon	-31.8
CC(C)c1csc(S)n1 + ClCl → CC(CCl)c1csc(S)n1 + Cl	chlorination of a saturated carbon	-28.8
CC(C)c1csc(S)n1 + ClCl → CC(C)c1nc(S)sc1Cl + Cl	chlorination of the aromatic ring	-24.8
CC(C)c1csc(S)n1 + C → CCC + Cc1csc(S)n1	exchange of groups with methane	4.3